Distorted molecules, calculated positions (Å) and forces (kJ/mol/Å, ±0.9). Atoms in the order of the SMILES, hydrogens last

Cc1ccc(NC(=S)NCO)cc1

Energy above the relaxed shape: 44.7 kJ/mol

atom x y z Fx Fy Fz
C1 -0.753 -2.950 -2.837 181.8 -69.1 -5.2
C2 -0.793 -1.775 -1.912 108.5 -180.9 199.1
C3 -0.543 -1.946 -0.508 -21.1 -4.8 -67.1
C4 -0.625 -0.874 0.379 16.5 -188.7 -6.5
C5 -0.928 0.373 -0.108 11.8 132.9 107.7
N6 -0.998 1.484 0.799 225.1 -205.5 -33.3
C7 0.012 1.992 1.549 62.7 -125.7 -56.3
S8 -0.231 3.334 2.454 -5.1 92.8 61.1
N9 1.191 1.318 1.499 22.3 135.4 48.7
C10 2.346 1.747 2.266 -59.7 -70.2 114.5
O11 2.175 1.472 3.661 -60.4 84.1 -20.0
C12 -1.134 0.559 -1.440 12.4 68.0 -203.6
C13 -1.015 -0.528 -2.351 -142.0 248.9 -65.8
H14 -0.019 -3.754 -2.481 -118.3 98.6 -27.2
H15 -1.732 -3.363 -2.960 -46.9 -42.7 -5.7
H16 -0.372 -2.655 -3.826 -27.3 1.0 25.0
H17 -0.315 -2.947 -0.135 -9.0 33.2 -7.9
H18 -0.490 -1.075 1.436 0.7 25.5 -4.4
H19 -1.758 2.048 0.795 -264.0 174.0 -14.1
H20 1.262 0.449 1.042 -14.2 -77.9 -51.1
H21 2.541 2.799 2.120 -6.7 20.9 -21.4
H22 3.186 1.133 1.968 8.1 6.8 -18.1
H23 1.463 2.088 3.974 80.9 -65.0 -46.7
H24 -1.306 1.587 -1.832 5.1 -93.9 36.6
H25 -1.268 -0.362 -3.413 38.9 2.3 61.6

COC(=O)c1ccc(-c2ccc([N+](=O)[O-])cc2)s1

Energy above the relaxed shape: 56.8 kJ/mol

atom x y z Fx Fy Fz
C1 2.401 -1.871 -4.825 -87.0 -0.6 -71.1
O2 1.788 -1.422 -3.613 22.9 35.7 -28.2
C3 2.028 -2.214 -2.560 -95.2 68.6 -35.9
O4 2.626 -3.239 -2.642 89.5 -118.4 22.5
C5 1.381 -1.698 -1.367 -19.7 -25.7 252.6
C6 1.430 -2.318 -0.065 -8.4 98.1 -331.0
C7 0.709 -1.584 0.864 -1.1 65.8 44.6
C8 0.156 -0.400 0.385 58.6 -66.6 -124.6
C9 -0.618 0.592 1.080 -57.4 26.9 230.2
C10 -0.485 0.696 2.531 31.8 7.8 -152.0
C11 -1.208 1.619 3.250 -140.6 46.0 -329.7
C12 -2.128 2.422 2.480 73.1 1.1 261.5
N13 -2.941 3.446 3.260 140.7 -207.7 27.3
O14 -2.780 3.461 4.486 -31.6 38.9 -101.6
O15 -3.707 4.094 2.602 -85.3 108.3 -2.0
C16 -2.292 2.331 1.132 -150.7 137.0 -33.2
C17 -1.562 1.394 0.445 90.7 -34.2 -2.0
S18 0.488 -0.201 -1.338 36.0 -103.3 107.9
H19 3.464 -1.982 -4.717 41.9 10.1 13.1
H20 1.987 -2.850 -5.112 9.9 38.0 6.7
H21 2.145 -1.107 -5.579 20.2 -44.5 40.7
H22 1.939 -3.263 0.041 -3.0 4.3 26.9
H23 0.657 -1.905 1.888 -26.9 10.3 24.3
H24 0.286 0.101 3.002 -14.0 -6.3 11.1
H25 -1.173 1.734 4.274 23.1 21.2 180.0
H26 -3.046 3.020 0.654 102.8 -96.6 44.0
H27 -1.663 1.325 -0.607 -20.3 -13.6 -82.3

OC[C@@H](O)[C@@H](O)c1ccccc1

Energy above the relaxed shape: 152.9 kJ/mol

atom x y z Fx Fy Fz
O1 -2.408 1.599 -0.937 53.5 -64.0 -56.6
C2 -1.364 0.737 -1.539 -174.8 243.3 -59.3
C3 -0.060 1.434 -1.301 449.4 -259.4 92.0
O4 0.040 2.801 -1.598 58.9 -100.5 -2.7
C5 0.552 1.213 0.233 -460.2 -65.1 -165.7
O6 -0.385 1.952 1.089 45.7 -552.6 104.0
C7 0.633 -0.255 0.586 81.3 160.5 -186.0
C8 1.638 -1.041 -0.049 -227.6 -51.6 317.2
C9 1.706 -2.360 0.361 199.1 20.6 -270.6
C10 0.756 -2.920 1.139 23.0 -432.8 164.5
C11 -0.222 -2.197 1.711 -301.3 146.8 107.4
C12 -0.317 -0.805 1.359 -143.9 -221.3 202.6
H13 -2.149 1.642 -0.011 -8.0 9.6 15.6
H14 -1.573 0.790 -2.652 7.6 -51.4 129.0
H15 -1.471 -0.241 -1.085 48.1 -23.1 -37.3
H16 0.739 0.867 -1.936 -120.8 94.4 72.9
H17 -0.851 3.071 -1.587 -176.3 99.2 -5.3
H18 1.482 1.621 0.245 255.1 145.1 11.4
H19 -0.281 2.801 0.861 58.6 477.2 -122.2
H20 2.379 -0.576 -0.567 182.9 98.9 -159.1
H21 2.487 -3.000 -0.084 -39.2 35.6 40.1
H22 0.872 -4.057 1.376 -34.2 214.2 -37.0
H23 -1.043 -2.641 2.406 166.9 69.7 -135.1
H24 -1.159 -0.246 1.778 55.9 6.8 -19.3

CC#C[C@@H]1C=C1Cl

Energy above the relaxed shape: 250.6 kJ/mol

atom x y z Fx Fy Fz
C1 2.706 0.373 -0.257 -13.5 -172.9 -267.7
C2 1.335 0.436 -0.154 -1424.4 -118.0 258.2
C3 -0.039 0.222 0.170 932.6 191.4 -284.3
C4 -1.512 0.399 0.240 154.0 175.7 140.2
C5 -2.165 -0.862 0.815 -39.5 14.5 303.7
C6 -2.439 -0.539 -0.363 55.4 41.8 -80.2
Cl7 -2.954 -1.041 -1.783 -126.5 -84.5 -294.7
H8 2.976 1.222 -0.772 141.5 195.2 -63.2
H9 2.882 -0.464 -0.924 66.6 -28.2 2.8
H10 3.050 0.207 0.668 216.3 -27.0 302.6
H11 -1.818 1.486 0.484 23.4 -183.3 -19.6
H12 -2.296 -1.460 1.694 14.0 -4.6 2.4

C=C(CO/C=C/CF)SC

Energy above the relaxed shape: 782.5 kJ/mol

atom x y z Fx Fy Fz
C1 1.657 1.345 -1.189 -338.2 22.3 -64.6
C2 0.751 1.699 -0.246 259.9 -138.3 43.0
C3 -0.736 1.532 -0.382 510.3 -138.1 1009.4
O4 -1.255 0.887 -1.287 -428.9 393.6 -681.7
C5 -1.259 -0.319 -1.498 110.9 -1088.2 173.9
C6 -0.686 -1.280 -0.602 -2.2 -50.1 -181.8
C7 -0.833 -2.867 -0.753 -1779.9 1164.0 -419.5
F8 -1.826 -3.061 0.251 125.0 -127.2 -27.6
S9 1.401 2.166 1.427 -25.3 30.4 -127.9
C10 1.114 0.700 2.475 1634.7 19.5 -54.7
H11 2.681 1.534 -1.231 135.6 6.6 45.6
H12 1.154 0.999 -2.112 67.3 11.4 24.2
H13 -1.009 1.014 0.753 52.4 47.4 -232.1
H14 -0.997 2.421 -0.030 -268.1 424.2 -29.9
H15 -1.885 -0.850 -2.308 94.6 178.1 91.1
H16 -0.101 -1.122 0.327 -44.4 69.8 -83.6
H17 -0.093 -3.286 -0.704 1332.8 -838.3 158.4
H18 -1.511 -3.081 -1.871 234.8 32.6 309.0
H19 1.652 -0.337 1.971 -145.0 290.5 162.5
H20 1.802 1.142 3.522 -242.7 -180.6 -290.3
H21 0.240 0.656 2.522 -1283.7 -129.7 176.4

COC(=O)C=C=CC[S@@](C)=O

Energy above the relaxed shape: 40.0 kJ/mol

atom x y z Fx Fy Fz
C1 1.510 -2.653 -0.267 -185.3 -220.3 -421.0
O2 0.715 -1.543 -0.692 54.2 87.4 118.0
C3 -0.204 -1.747 -1.613 -52.3 -72.3 -78.6
O4 -0.363 -2.826 -2.151 -18.8 65.5 12.9
C5 -1.024 -0.514 -1.925 109.5 -224.5 1.0
C6 -0.813 0.597 -1.321 0.1 245.6 121.0
C7 -0.662 1.762 -0.712 -64.9 -132.7 -38.0
C8 -1.380 2.123 0.552 -30.6 -126.8 22.5
S9 -0.189 2.378 1.900 41.5 46.1 16.0
C10 0.475 0.676 1.982 -57.5 126.9 124.3
O11 0.861 3.294 1.343 -44.3 -71.7 25.5
H12 2.200 -2.342 0.400 187.6 115.4 201.5
H13 0.875 -3.464 0.090 -1.5 24.5 30.7
H14 1.991 -3.094 -1.201 -27.9 58.8 122.7
H15 -1.727 -0.659 -2.699 -69.4 -0.4 -60.0
H16 0.026 2.451 -1.141 44.0 55.0 -5.9
H17 -2.100 1.321 0.886 69.5 75.3 -38.0
H18 -1.911 3.058 0.469 -9.1 30.5 -4.3
H19 0.850 0.447 1.034 62.7 -58.6 -127.7
H20 1.248 0.726 2.753 -10.4 -12.0 -20.7
H21 -0.344 0.032 2.290 2.7 -11.7 -2.2

C=C[C@@H](CO)OC(=O)CC1CC1

Energy above the relaxed shape: 179.2 kJ/mol

atom x y z Fx Fy Fz
C1 -3.296 -0.378 2.684 -731.3 -3.7 255.5
C2 -2.251 -0.892 2.230 613.2 -150.7 -181.9
C3 -1.091 -0.006 1.743 111.3 -237.4 84.2
C4 0.131 -0.013 2.695 -255.6 -151.3 85.6
O5 1.277 0.543 2.287 65.3 303.3 -250.0
O6 -0.635 -0.571 0.494 0.7 -24.1 -40.0
C7 -0.112 0.267 -0.384 -5.0 482.3 93.9
O8 -0.022 1.530 -0.161 -8.5 -393.5 -56.0
C9 0.249 -0.343 -1.683 -169.2 -275.5 99.7
C10 0.978 0.451 -2.600 90.9 134.2 -59.1
C11 2.447 0.495 -2.535 328.3 402.5 216.7
C12 1.863 -0.100 -3.633 -147.2 -525.1 -456.8
H13 -3.553 0.672 2.688 25.5 0.9 -5.3
H14 -4.195 -1.096 3.044 214.2 174.6 -63.7
H15 -2.002 -1.966 2.277 -38.1 59.5 -18.1
H16 -1.355 0.974 1.599 -105.5 219.6 -57.9
H17 -0.184 0.332 3.654 -59.5 87.8 77.9
H18 0.318 -1.020 2.902 45.0 -187.4 12.1
H19 0.952 1.324 1.733 127.5 -114.7 80.5
H20 -0.706 -0.664 -2.133 7.5 2.4 19.7
H21 0.756 -1.284 -1.464 9.9 -10.7 2.2
H22 0.525 1.359 -2.825 -62.8 141.7 -40.1
H23 2.992 -0.019 -1.780 7.2 -67.0 36.3
H24 2.936 1.492 -2.726 -65.8 -101.5 34.8
H25 1.890 0.265 -4.671 1.1 40.3 81.2
H26 1.877 -1.261 -3.735 0.9 193.3 48.3

C/N=C(/CC#N)C(=O)OC

Energy above the relaxed shape: 983.8 kJ/mol

atom x y z Fx Fy Fz
C1 2.659 -0.699 -0.396 81.6 -610.0 108.9
N2 1.306 -1.604 -0.117 786.1 7.9 -171.7
C3 0.355 -0.875 0.019 -519.0 -203.7 120.5
C4 -0.744 -1.880 0.405 -670.0 1658.0 342.1
C5 -2.256 -1.550 -0.713 2809.1 -1468.2 3145.9
N6 -2.828 -1.206 -1.407 -2542.1 1480.2 -3020.6
C7 0.131 0.547 -0.114 -55.2 535.9 -212.6
O8 0.658 1.384 -0.840 195.3 -189.2 -59.5
O9 -0.895 1.028 0.510 -432.1 -73.6 291.8
C10 -1.371 2.471 0.377 387.4 13.8 367.3
H11 2.536 0.064 0.297 9.5 215.7 -1.6
H12 2.764 -0.675 -1.535 18.2 57.8 202.1
H13 3.565 -1.424 0.258 -238.3 194.0 -254.6
H14 -1.444 -1.470 1.284 208.2 -162.5 -115.5
H15 -0.775 -2.703 0.115 98.5 -1287.4 -336.5
H16 -1.443 2.718 -0.641 -36.1 25.5 -101.5
H17 -2.181 2.851 1.121 90.8 -188.4 -158.0
H18 -0.394 2.935 0.863 -191.9 -6.1 -146.5